**Enthalpies of homolysis of CN(CCN)C(=O)CF (calculated, isolated molecules, 298.15 K, from a machine-learned potential, ±0.02 eV)**

{"bond": "C-N", "radicals_formed": "methyl radical ([CH3]) + NCC[N]C(=O)CF", "enthalpy_of_homolysis_ev": 3.833}
{"bond": "C-N", "radicals_formed": "C[N]C(=O)CF + [CH2]CN", "enthalpy_of_homolysis_ev": 3.982}
{"bond": "C-C", "radicals_formed": "[CH2]N(C)C(=O)CF + [CH2]N", "enthalpy_of_homolysis_ev": 3.323}
{"bond": "C-N", "radicals_formed": "[CH2]CN(C)C(=O)CF + amino radical ([NH2])", "enthalpy_of_homolysis_ev": 3.789}
{"bond": "C-N", "radicals_formed": "C[N]CCN + O=[C]CF", "enthalpy_of_homolysis_ev": 3.941}
{"bond": "C-C", "radicals_formed": "CN([C]=O)CCN + [CH2]F", "enthalpy_of_homolysis_ev": 3.649}
{"bond": "C-F", "radicals_formed": "[CH2]C(=O)N(C)CCN + fluorine atom ([F])", "enthalpy_of_homolysis_ev": 4.617}
{"bond": "C-H", "radicals_formed": "[CH2]N(CCN)C(=O)CF + hydrogen atom ([H])", "enthalpy_of_homolysis_ev": 4.053}
{"bond": "C-H", "radicals_formed": "CN([CH]CN)C(=O)CF + hydrogen atom ([H])", "enthalpy_of_homolysis_ev": 4.158}
{"bond": "C-H", "radicals_formed": "CN(C[CH]N)C(=O)CF + hydrogen atom ([H])", "enthalpy_of_homolysis_ev": 3.911}
{"bond": "N-H", "radicals_formed": "CN(CC[NH])C(=O)CF + hydrogen atom ([H])", "enthalpy_of_homolysis_ev": 4.320}
{"bond": "C-H", "radicals_formed": "CN(CCN)C(=O)[CH]F + hydrogen atom ([H])", "enthalpy_of_homolysis_ev": 4.146}